# Enthalpies of isomers (computed, isolated molecules, 298.15 K)

## C15H28ClN3OS (±0.3 kcal/mol)

isomer,relative enthalpy (kcal/mol)
CC[C@@]1(SC)C[C@@H](Cl)C[C@H]2C[C@@H](CN)CNC[C@]21/C=N\O,7.1
CC[C@@]1(SC)C[C@H](Cl)C[C@@H]2C[C@@H](CN)CNC[C@@]21/C=N/O,0.1
CC[C@@]1(SC)C[C@@H](Cl)C[C@@H]2C[C@H](CN)CNC[C@@]21/C=N/O,4.6
CC[C@@]1(SC)C[C@H](Cl)C[C@@H]2C[C@@H](CN)CNC[C@]21/C=N/O,0.0

## C9H16O2 (±0.2 kcal/mol)

isomer,relative enthalpy (kcal/mol)
CC(C)(C)C/C(O)=C/[C@@H]1CO1,0.0
CC(C)(C)C/C(O)=C\[C@@H]1CO1,3.6

## C8H9N5O3S (±0.7 kcal/mol)

isomer,relative enthalpy (kcal/mol)
CCOc1nonc1C(=O)[C@@H](S)c1cnn[nH]1,28.2
NS(=O)(=O)c1ccnc(CCc2nnon2)c1,0.0